## Computed bond strengths (gas phase, 298.15 K, some bonds left out, ±0.02 eV)

### CC(=O)OC(CN)Cc1ccc(C)cc1

bond: radicals formed; bond dissociation enthalpy (eV)
- C-H: CC(=O)OC(CN)Cc1[c]cc(C)cc1 + [H] (hydrogen atom); 4.884
- C-H: CC(=O)OC(CN)Cc1c[c]c(C)cc1 + [H] (hydrogen atom); 4.870
- C-C: [CH2]C(CN)OC(C)=O + Cc1cc[c]cc1; 4.579
- C-C: CC(=O)OC(CN)Cc1cc[c]cc1 + [CH3] (methyl radical); 4.475
- N-H: CC(=O)OC(C[NH])Cc1ccc(C)cc1 + [H] (hydrogen atom); 4.367
- C-O: C[C]=O (acetyl radical) + Cc1ccc(CC([O])CN)cc1; 4.357
- C-H: CC(=O)O[C](CN)Cc1ccc(C)cc1 + [H] (hydrogen atom); 4.340
- C-H: [CH2]C(=O)OC(CN)Cc1ccc(C)cc1 + [H] (hydrogen atom); 4.271
- C-C: [CH3] (methyl radical) + Cc1ccc(CC(CN)O[C]=O)cc1; 4.063
- C-O: CC([O])=O + Cc1ccc(C[CH]CN)cc1; 3.978
- C-H: CC(=O)OC([CH]N)Cc1ccc(C)cc1 + [H] (hydrogen atom); 3.937
- C-H: CC(=O)OC([CH]c1ccc(C)cc1)CN + [H] (hydrogen atom); 3.921
- C-H: [CH2]c1ccc(CC(CN)OC(C)=O)cc1 + [H] (hydrogen atom); 3.912
- C-N: [CH2]C(Cc1ccc(C)cc1)OC(C)=O + [NH2] (amino radical); 3.795
- C-C: CC(=O)O[CH]Cc1ccc(C)cc1 + [CH2]N; 3.645
- C-C: CC(=O)O[CH]CN + [CH2]c1ccc(C)cc1; 3.455

### CC(=O)OCC(C)CN

- C-H: [CH2]C(CN)COC(C)=O + [H] (hydrogen atom); 4.418
- N-H: CC(=O)OCC(C)C[NH] + [H] (hydrogen atom); 4.373
- C-O: C[C]=O (acetyl radical) + CC(CN)C[O]; 4.355
- C-H: CC(=O)O[CH]C(C)CN + [H] (hydrogen atom); 4.317
- C-H: [CH2]C(=O)OCC(C)CN + [H] (hydrogen atom); 4.275
- C-H: C[C](CN)COC(C)=O + [H] (hydrogen atom); 4.216
- C-C: [CH3] (methyl radical) + CC(CN)CO[C]=O; 4.091
- C-H: CC(=O)OCC(C)[CH]N + [H] (hydrogen atom); 3.990
- C-C: CC(=O)OC[CH]CN + [CH3] (methyl radical); 3.957
- C-O: CC([O])=O + [CH2]C(C)CN; 3.938
- C-C: [CH2]OC(C)=O + C[CH]CN; 3.910
- C-N: [CH2]C(C)COC(C)=O + [NH2] (amino radical); 3.779
- C-C: C[CH]COC(C)=O + [CH2]N; 3.595

### CC(C)(C)CC(CN)c1ccc([N+](=O)[O-])cc1

- C-H: CC(C)(C)CC(CN)c1c[c]c([N+](=O)[O-])cc1 + [H] (hydrogen atom); 5.001
- C-H: CC(C)(C)CC(CN)c1[c]cc([N+](=O)[O-])cc1 + [H] (hydrogen atom); 4.881
- C-C: CC(C)(C)C[CH]CN + O=[N+]([O-])c1cc[c]cc1; 4.445
- C-H: [CH2]C(C)(C)CC(CN)c1ccc([N+](=O)[O-])cc1 + [H] (hydrogen atom); 4.397
- N-H: CC(C)(C)CC(C[NH])c1ccc([N+](=O)[O-])cc1 + [H] (hydrogen atom); 4.337
- C-H: CC(C)(C)[CH]C(CN)c1ccc([N+](=O)[O-])cc1 + [H] (hydrogen atom); 4.262
- C-H: CC(C)(C)CC([CH]N)c1ccc([N+](=O)[O-])cc1 + [H] (hydrogen atom); 3.984
- C-H: CC(C)(C)C[C](CN)c1ccc([N+](=O)[O-])cc1 + [H] (hydrogen atom); 3.764
- C-N: [CH2]C(CC(C)(C)C)c1ccc([N+](=O)[O-])cc1 + [NH2] (amino radical); 3.760
- C-C: C[C](C)C (tert-butyl radical) + [CH2]C(CN)c1ccc([N+](=O)[O-])cc1; 3.698
- C-C: [CH3] (methyl radical) + C[C](C)CC(CN)c1ccc([N+](=O)[O-])cc1; 3.694
- C-C: [CH2]C(C)(C)C + NC[CH]c1ccc([N+](=O)[O-])cc1; 3.311
- C-C: CC(C)(C)C[CH]c1ccc([N+](=O)[O-])cc1 + [CH2]N; 2.925

### CC(C)C(C)CN

- C-H: [CH2]C(C)C(C)CN + [H] (hydrogen atom); 4.389
- C-H: [CH2]C(CN)C(C)C + [H] (hydrogen atom); 4.376
- N-H: CC(C)C(C)C[NH] + [H] (hydrogen atom); 4.290
- C-H: C[C](CN)C(C)C + [H] (hydrogen atom); 4.188
- C-H: C[C](C)C(C)CN + [H] (hydrogen atom); 4.161
- C-H: CC(C)C(C)[CH]N + [H] (hydrogen atom); 3.989
- C-C: CC(C)[CH]CN + [CH3] (methyl radical); 3.794
- C-C: [CH3] (methyl radical) + C[CH]C(C)CN; 3.767
- C-N: [CH2]C(C)C(C)C + [NH2] (amino radical); 3.681
- C-C: C[CH]C (isopropyl radical) + C[CH]CN; 3.679
- C-C: C[CH]C(C)C + [CH2]N; 3.437

### CC(C)C(CN)CCN

- C-H: [CH2]C(C)C(CN)CCN + [H] (hydrogen atom); 4.385
- N-H: CC(C)C(C[NH])CCN + [H] (hydrogen atom); 4.307
- N-H: CC(C)C(CN)CC[NH] + [H] (hydrogen atom); 4.293
- C-H: CC(C)C([CH]CN)CN + [H] (hydrogen atom); 4.244
- C-H: CC(C)[C](CN)CCN + [H] (hydrogen atom); 4.164
- C-H: C[C](C)C(CN)CCN + [H] (hydrogen atom); 4.091
- C-H: CC(C)C(CN)C[CH]N + [H] (hydrogen atom); 3.975
- C-H: CC(C)C([CH]N)CCN + [H] (hydrogen atom); 3.961
- C-C: CC(C)[CH]CN + [CH2]CN; 3.742
- C-C: [CH3] (methyl radical) + C[CH]C(CN)CCN; 3.734
- C-N: [CH2]CC(CN)C(C)C + [NH2] (amino radical); 3.677
- C-N: [CH2]C(CCN)C(C)C + [NH2] (amino radical); 3.657
- C-C: C[CH]C (isopropyl radical) + NC[CH]CCN; 3.630
- C-C: [CH2]C(CN)C(C)C + [CH2]N; 3.489
- C-C: CC(C)[CH]CCN + [CH2]N; 3.411

### CC(C)CC(Br)CN

- C-H: [CH2]C(C)CC(Br)CN + [H] (hydrogen atom); 4.419
- N-H: CC(C)CC(Br)C[NH] + [H] (hydrogen atom); 4.358
- C-H: CC(C)C[C](Br)CN + [H] (hydrogen atom); 4.231
- C-H: C[C](C)CC(Br)CN + [H] (hydrogen atom); 4.204
- C-H: CC(C)[CH]C(Br)CN + [H] (hydrogen atom); 4.178
- C-C: [CH2]C(C)C + NC[CH]Br; 3.905
- C-C: [CH3] (methyl radical) + C[CH]CC(Br)CN; 3.844
- C-H: CC(C)CC(Br)[CH]N + [H] (hydrogen atom); 3.789
- C-C: C[CH]C (isopropyl radical) + [CH2]C(Br)CN; 3.729
- C-N: [CH2]C(Br)CC(C)C + [NH2] (amino radical); 3.671
- C-C: CC(C)C[CH]Br + [CH2]N; 3.583
- C-Br: CC(C)C[CH]CN + [Br] (bromine atom); 3.167